**Electron affinities of radicals (computed, isolated molecules, 298.15 K, ±0.5 kcal/mol)**

| radical | anion | electron affinity (kcal/mol) |
| --- | --- | --- |
| CSC(C)CC[NH] | CSC(C)CC[NH-] | 24.4 |
| [CH2]C(=O)NCC(C)SC | [CH2-]C(=O)NCC(C)SC | 37.7 |
| [CH2]C(=O)OCC(C)SC | [CH2-]C(=O)OCC(C)SC | 45.7 |
| CSC(C)CC[O] | CSC(C)CC[O-] | 49.8 |
| CSC(C)C[N]C(C)=O | CSC(C)C[N-]C(C)=O | 67.0 |